## Dissociation curves of chloride ([Cl-]) and dimethylamine (CNC), Cl···H (computed, isolated molecules, molecules kept rigid in the shapes that they have in contact, zero with the same shapes far apart, ±0.4 kJ/mol)

| distance (Å) | energy (kJ/mol) |
| --- | --- |
| 1.87 | -32.3 |
| 2.07 | -47.3 |
| 2.27 | -50.7 |
| 2.47 | -48.8 |
| 2.67 | -44.6 |
| 2.97 | -37.5 |
| 3.27 | -30.9 |
| 3.77 | -22.4 |
| 4.27 | -16.7 |
| 5.27 | -9.9 |
| 6.27 | -6.5 |
| 8.27 | -3.6 |